Electron affinities of radicals, computed (isolated molecules, 298.15 K, machine-learned potential, ±0.6 kcal/mol):

radical,anion,electron affinity (kcal/mol)
CC(C)(C)[C]1C(=O)NC1c1ccc(F)cc1,CC(C)(C)[C-]1C(=O)NC1c1ccc(F)cc1,44.6
CC(C)(C)C1C(=O)[N]C1c1ccc(F)cc1,CC(C)(C)C1C(=O)[N-]C1c1ccc(F)cc1,73.1